Enthalpies of homolysis of COCC=[N+](C)[O-] (calculated, isolated molecules, 298.15 K, from a machine-learned potential, ±1.8 kJ/mol)

bond: radicals formed | enthalpy of homolysis (kJ/mol)
C-O: C[O] + [CH2]C=[N+](C)[O-] | 252.2
C-H: CO[CH]C=[N+](C)[O-] + [H] | 310.0
C-O: [CH3] + C[N+]([O-])=CC[O] | 350.7
C-H: [CH2][N+]([O-])=CCOC + [H] | 399.6
C-H: [CH2]OCC=[N+](C)[O-] + [H] | 404.8
C-C: [CH2]OC + [CH]=[N+](C)[O-] | 432.2
C-H: COC[C]=[N+](C)[O-] + [H] | 478.0